Conformers, calculated (isolated molecules, atoms numbered as in the SMILES, hydrogens last, ±0.004 eV):

C=C(CO/C=C/CN)c1ccc(N)cc1

conformer: shape, relative energy (eV)
1: C1-C2-C3-O4 103°; C2-C3-O4-C5 178°; C3-O4-C5-C6 0°; C5-C6-C7-N8 -119°; C6-C7-N8-H24 64°, 0.000
2: C1-C2-C3-O4 124°; C2-C3-O4-C5 173°; C3-O4-C5-C6 2°; C5-C6-C7-N8 117°; C6-C7-N8-H24 178°, 0.000
3: C1-C2-C3-O4 104°; C2-C3-O4-C5 178°; C3-O4-C5-C6 2°; C5-C6-C7-N8 122°; C6-C7-N8-H24 -64°, 0.001
4: C1-C2-C3-O4 2°; C2-C3-O4-C5 180°; C3-O4-C5-C6 2°; C5-C6-C7-N8 121°; C6-C7-N8-H24 179°, 0.003
5: C1-C2-C3-O4 -3°; C2-C3-O4-C5 180°; C3-O4-C5-C6 -2°; C5-C6-C7-N8 113°; C6-C7-N8-H24 64°, 0.013

C=C(CO/C=C\CN)c1ccc(N)cc1

1: C1-C2-C3-O4 134°; C2-C3-O4-C5 -61°; C3-O4-C5-C6 144°; C5-C6-C7-N8 -112°; C6-C7-N8-H24 -57°, 0.000
2: C1-C2-C3-O4 134°; C2-C3-O4-C5 -62°; C3-O4-C5-C6 141°; C5-C6-C7-N8 -119°; C6-C7-N8-H24 -178°, 0.013
3: C1-C2-C3-O4 119°; C2-C3-O4-C5 105°; C3-O4-C5-C6 -143°; C5-C6-C7-N8 115°; C6-C7-N8-H24 -58°, 0.106
4: C1-C2-C3-O4 -132°; C2-C3-O4-C5 64°; C3-O4-C5-C6 -180°; C5-C6-C7-N8 -125°; C6-C7-N8-H24 -179°, 0.115
5: C1-C2-C3-O4 129°; C2-C3-O4-C5 174°; C3-O4-C5-C6 -150°; C5-C6-C7-N8 123°; C6-C7-N8-H24 -54°, 0.150

C[Si](C)(C)CC(O)(O)C=O

1: C1-Si2-C5-C6 41°; Si2-C5-C6-O7 -68°; C5-C6-O7-H22 -124°; C5-C6-O8-H23 -162°; C5-C6-C9-O10 122°; hydrogen bond O7-H···O10 2.01 Å, 0.000
2: C1-Si2-C5-C6 161°; Si2-C5-C6-O7 -76°; C5-C6-O7-H22 60°; C5-C6-O8-H23 143°; C5-C6-C9-O10 -124°; hydrogen bond O8-H···O10 2.11 Å, 0.010
3: C1-Si2-C5-C6 72°; Si2-C5-C6-O7 -172°; C5-C6-O7-H22 -157°; C5-C6-O8-H23 -129°; C5-C6-C9-O10 125°; hydrogen bond O8-H···O10 2.02 Å, 0.045
4: C1-Si2-C5-C6 -57°; Si2-C5-C6-O7 63°; C5-C6-O7-H22 -150°; C5-C6-O8-H23 -57°; C5-C6-C9-O10 127°; hydrogen bond O7-H···O10 2.16 Å, 0.055
5: C1-Si2-C5-C6 163°; Si2-C5-C6-O7 -59°; C5-C6-O7-H22 -153°; C5-C6-O8-H23 -122°; C5-C6-C9-O10 119°; hydrogen bond O8-H···O10 2.01 Å, 0.090

OCC[C@H]1CC[C@@H](c2ccc(Cl)cc2)CC1

1: H17-O1-C2-C3 62°; O1-C2-C3-C4 55°; C2-C3-C4-C5 62°; C6-C7-C8-C9 62°; C3 on C4 axial; C8 on C7 equatorial, 0.000
2: H17-O1-C2-C3 -178°; O1-C2-C3-C4 -174°; C2-C3-C4-C5 173°; C6-C7-C8-C9 -118°; C3 on C4 axial; C8 on C7 equatorial, 0.008
3: H17-O1-C2-C3 -65°; O1-C2-C3-C4 -76°; C2-C3-C4-C5 63°; C6-C7-C8-C9 62°; C3 on C4 axial; C8 on C7 equatorial, 0.036
4: H17-O1-C2-C3 -64°; O1-C2-C3-C4 61°; C2-C3-C4-C5 60°; C6-C7-C8-C9 -179°; C3 on C4 equatorial; C8 on C7 axial, 0.048
5: H17-O1-C2-C3 -63°; O1-C2-C3-C4 -172°; C2-C3-C4-C5 172°; C6-C7-C8-C9 -5°; C3 on C4 equatorial; C8 on C7 axial, 0.059

CCC[C@@H]1CCC[C@H](C#N)C1

1: C1-C2-C3-C4 175°; C2-C3-C4-C5 -174°; C3 on C4 equatorial; C9 on C8 equatorial, 0.000
2: C1-C2-C3-C4 -175°; C2-C3-C4-C5 -63°; C3 on C4 equatorial; C9 on C8 equatorial, 0.001
3: C1-C2-C3-C4 59°; C2-C3-C4-C5 -178°; C3 on C4 equatorial; C9 on C8 equatorial, 0.013
4: C1-C2-C3-C4 -59°; C2-C3-C4-C5 -59°; C3 on C4 equatorial; C9 on C8 equatorial, 0.013
5: C1-C2-C3-C4 -180°; C2-C3-C4-C5 63°; C3 on C4 equatorial; C9 on C8 equatorial, 0.036

CC(=O)CC[C@@H](Cl)C#N

1: C1-C2-C4-C5 -180°; C2-C4-C5-C6 -66°; C4-C5-C6-Cl7 -178°, 0.000
2: C1-C2-C4-C5 -177°; C2-C4-C5-C6 65°; C4-C5-C6-Cl7 60°, 0.009
3: C1-C2-C4-C5 -179°; C2-C4-C5-C6 -178°; C4-C5-C6-Cl7 -64°, 0.039
4: C1-C2-C4-C5 -177°; C2-C4-C5-C6 -177°; C4-C5-C6-Cl7 178°, 0.069
5: C1-C2-C4-C5 176°; C2-C4-C5-C6 176°; C4-C5-C6-Cl7 62°, 0.081